## Conformers (computed, isolated molecules, atoms numbered as in the SMILES, hydrogens last, machine-learned potential, ±0.1 kcal/mol)

### C=C[C@@H]1CCC[C@H](N(C)C)N1

conformer: shape | ΔE (kcal/mol)
- 1: C1-C2-C3-C4 -117°; C6-C7-N8-C9 74°; C2 on C3 equatorial; N8 on C7 equatorial | 0.00
- 2: C1-C2-C3-C4 113°; C6-C7-N8-C9 74°; C2 on C3 equatorial; N8 on C7 equatorial | 0.30
- 3: C1-C2-C3-C4 111°; C6-C7-N8-C9 -66°; C2 on C3 equatorial; N8 on C7 equatorial | 1.06
- 4: C1-C2-C3-C4 131°; C6-C7-N8-C9 50°; C2 on C3 equatorial; N8 on C7 equatorial | 1.35
- 5: C1-C2-C3-C4 -3°; C6-C7-N8-C9 50°; C2 on C3 equatorial; N8 on C7 equatorial | 1.49

### C=C[C@@H]1CCC[C@H](OC(C)=O)N1

- 1: C1-C2-C3-C4 -119°; C6-C7-O8-C9 168°; C7-O8-C9-C10 -180°; C2 on C3 equatorial; O8 on C7 equatorial | 0.00
- 2: C1-C2-C3-C4 112°; C6-C7-O8-C9 168°; C7-O8-C9-C10 -179°; C2 on C3 equatorial; O8 on C7 equatorial | 0.31
- 3: C1-C2-C3-C4 -6°; C6-C7-O8-C9 170°; C7-O8-C9-C10 -180°; C2 on C3 equatorial; O8 on C7 equatorial; hydrogen bond N12-H···O11 2.28 Å | 1.63
- 4: C1-C2-C3-C4 -118°; C6-C7-O8-C9 82°; C7-O8-C9-C10 180°; C2 on C3 equatorial; O8 on C7 equatorial | 1.65
- 5: C1-C2-C3-C4 111°; C6-C7-O8-C9 82°; C7-O8-C9-C10 180°; C2 on C3 equatorial; O8 on C7 equatorial | 1.95

### C=C[C@@H]1CCC[C@H](OC)N1

- 1: C1-C2-C3-C4 131°; C6-C7-O8-C9 168°; C2 on C3 equatorial; O8 on C7 equatorial | 0.00
- 2: C1-C2-C3-C4 -1°; C6-C7-O8-C9 168°; C2 on C3 equatorial; O8 on C7 equatorial | 0.18
- 3: C1-C2-C3-C4 -113°; C6-C7-O8-C9 167°; C2 on C3 equatorial; O8 on C7 equatorial | 1.00
- 4: C1-C2-C3-C4 112°; C6-C7-O8-C9 -56°; C2 on C3 equatorial; O8 on C7 equatorial | 1.03
- 5: C1-C2-C3-C4 -118°; C6-C7-O8-C9 77°; C2 on C3 equatorial; O8 on C7 equatorial | 1.30

### C=C[C@@H]1CCC[C@@H](S)N1

- 1: C1-C2-C3-C4 111°; C6-C7-S8-H21 55°; C2 on C3 equatorial; S8 on C7 axial | 0.00
- 2: C1-C2-C3-C4 -120°; C6-C7-S8-H21 -70°; C2 on C3 equatorial; S8 on C7 axial | 0.10
- 3: C1-C2-C3-C4 -5°; C6-C7-S8-H21 -166°; C2 on C3 equatorial; S8 on C7 axial | 1.10
- 4: C1-C2-C3-C4 137°; C6-C7-S8-H21 65°; C2 on C3 axial; S8 on C7 equatorial | 1.36
- 5: C1-C2-C3-C4 -7°; C6-C7-S8-H21 -69°; C2 on C3 equatorial; S8 on C7 axial | 1.90

### CC(=O)[C@@H]1CCC[C@@H](C#N)N1

- 1: C1-C2-C4-C5 -87°; C2 on C4 equatorial; C9 on C8 axial | 0.00
- 2: C1-C2-C4-C5 -50°; C2 on C4 axial; C9 on C8 equatorial | 0.18
- 3: C1-C2-C4-C5 177°; C2 on C4 equatorial; C9 on C8 axial | 1.35
- 4: C1-C2-C4-C5 170°; C2 on C4 axial; C9 on C8 equatorial | 1.42
- 5: C1-C2-C4-C5 -57° | 4.79

### CC(=O)[C@@H]1CCC[C@H](C#N)N1

- 1: C1-C2-C4-C5 -88°; C2 on C4 equatorial; C9 on C8 equatorial | 0.00
- 2: C1-C2-C4-C5 93°; C2 on C4 equatorial; C9 on C8 equatorial | 0.12
- 3: C1-C2-C4-C5 -73°; hydrogen bond N11-H···O3 2.10 Å | 3.23
- 4: C1-C2-C4-C5 -59°; hydrogen bond N11-H···O3 2.20 Å | 4.69